Reaction thermochemistry, calculated (gas phase, 298.15 K, ±3 kJ/mol)

reaction	reaction enthalpy (kJ/mol)
CSC1CC(CO)C(=O)O1 -> C=C1CC(SC)OC1=O + O	42
CSC1CC(CO)C(=O)O1 -> CSC1CC(C=O)C(=O)O1 + [H][H]	85
CSC1CC(CO)C(=O)O1 + OO -> CS(=O)C1CC(CO)C(=O)O1 + O	-210
CSC1CC(CO)C(=O)O1 + ClCl -> O=C1OC(SCCl)CC1CO + Cl	-109